Acidities, computed (gas phase, 298.15 K, ±0.6 kcal/mol)

**CCc1ccc(B(O)O)cc1**

ion formed	atom	deprotonation enthalpy (kcal/mol)
CCc1ccc(B([O-])O)cc1	O	353.1

**CC(C)COC(=O)c1cccc(S)c1**

ion formed	atom	deprotonation enthalpy (kcal/mol)
CC(C)COC(=O)c1cccc([S-])c1	S	334.7

**CC#Cc1cccc(C=CCO)c1**

ion formed	atom	deprotonation enthalpy (kcal/mol)
CC#Cc1cccc(C=CC[O-])c1	O	368.3